Effects of one substituent (computed, isolated molecules, 298.15 K, machine-learned potential, ±2 kJ/mol)

Bond dissociation enthalpy

substituent: molecule, product, bond dissociation enthalpy (kJ/mol)
acetamido: CC(=O)NCNS(=O)(=O)CCO, CC(=O)NCNS(=O)(=O)[CH]CO + [H], 411
nitro: O=[N+]([O-])CNS(=O)(=O)CCO, O=[N+]([O-])CNS(=O)(=O)[CH]CO + [H], 415
chloro: O=S(=O)(CCO)NCCl, O=S(=O)([CH]CO)NCCl + [H], 416
hydroxymethyl: O=S(=O)(CCO)NCCO, O=S(=O)([CH]CO)NCCO + [H], 416
carboxy: O=C(O)CNS(=O)(=O)CCO, O=C(O)CNS(=O)(=O)[CH]CO + [H], 417
acetyl: CC(=O)CNS(=O)(=O)CCO, CC(=O)CNS(=O)(=O)[CH]CO + [H], 418
dimethylamino: CN(C)CNS(=O)(=O)CCO, CN(C)CNS(=O)(=O)[CH]CO + [H], 419
amino: NCNS(=O)(=O)CCO, NCNS(=O)(=O)[CH]CO + [H], 420
benzyl: O=S(=O)(CCO)NCCc1ccccc1, O=S(=O)([CH]CO)NCCc1ccccc1 + [H], 420
methoxy: COCNS(=O)(=O)CCO, COCNS(=O)(=O)[CH]CO + [H], 420
acetoxy: CC(=O)OCNS(=O)(=O)CCO, CC(=O)OCNS(=O)(=O)[CH]CO + [H], 421
tert-butyl: CC(C)(C)CNS(=O)(=O)CCO, CC(C)(C)CNS(=O)(=O)[CH]CO + [H], 421
methoxycarbonyl: COC(=O)CNS(=O)(=O)CCO, COC(=O)CNS(=O)(=O)[CH]CO + [H], 421
fluoro: O=S(=O)(CCO)NCF, O=S(=O)([CH]CO)NCF + [H], 421
vinyl: C=CCNS(=O)(=O)CCO, C=CCNS(=O)(=O)[CH]CO + [H], 422
methylsulfonyl: CS(=O)(=O)CNS(=O)(=O)CCO, CS(=O)(=O)CNS(=O)(=O)[CH]CO + [H], 423
isopropyl: CC(C)CNS(=O)(=O)CCO, CC(C)CNS(=O)(=O)[CH]CO + [H], 423
formyl: O=CCNS(=O)(=O)CCO, O=CCNS(=O)(=O)[CH]CO + [H], 423
mercapto: O=S(=O)(CCO)NCS, O=S(=O)([CH]CO)NCS + [H], 423
carbamoyl: NC(=O)CNS(=O)(=O)CCO, NC(=O)CNS(=O)(=O)[CH]CO + [H], 423
methyl: CCNS(=O)(=O)CCO, CCNS(=O)(=O)[CH]CO + [H], 424
aminomethyl: NCCNS(=O)(=O)CCO, NCCNS(=O)(=O)[CH]CO + [H], 425
ethyl: CCCNS(=O)(=O)CCO, CCCNS(=O)(=O)[CH]CO + [H], 425
hydroxy: O=S(=O)(CCO)NCO, O=S(=O)([CH]CO)NCO + [H], 425
bromo: O=S(=O)(CCO)NCBr, O=S(=O)([CH]CO)NCBr + [H], 426
cyclopropyl: O=S(=O)(CCO)NCC1CC1, O=S(=O)([CH]CO)NCC1CC1 + [H], 427
methylthio: CSCNS(=O)(=O)CCO, CSCNS(=O)(=O)[CH]CO + [H], 427
H: CNS(=O)(=O)CCO, CNS(=O)(=O)[CH]CO + [H], 427
ethynyl: C#CCNS(=O)(=O)CCO, C#CCNS(=O)(=O)[CH]CO + [H], 427
trifluoromethyl: O=S(=O)(CCO)NCC(F)(F)F, O=S(=O)([CH]CO)NCC(F)(F)F + [H], 427
phenyl: O=S(=O)(CCO)NCc1ccccc1, O=S(=O)([CH]CO)NCc1ccccc1 + [H], 429
cyano: N#CCNS(=O)(=O)CCO, N#CCNS(=O)(=O)[CH]CO + [H], 436

Hydrogenation of the C=O bond with [H][H]

substituent: molecule, product, reaction enthalpy (kJ/mol)
chloro: O=C(CCl)CB(O)O, OB(O)CC(O)CCl, -72
hydroxy: O=C(CO)CB(O)O, OCC(O)CB(O)O, -52
chloromethyl: O=C(CCCl)CB(O)O, OB(O)CC(O)CCCl, -47
H: CC(=O)CB(O)O, CC(O)CB(O)O, -47
hydroxymethyl: O=C(CCO)CB(O)O, OCCC(O)CB(O)O, -46
methyl: CCC(=O)CB(O)O, CCC(O)CB(O)O, -43

Proton affinity

substituent: molecule, product, proton affinity (kJ/mol)
cyano: COc1ccnc(C#N)c1, COc1cc[nH+]c(C#N)c1, 906
nitro: COc1ccnc([N+](=O)[O-])c1, COc1cc[nH+]c([N+](=O)[O-])c1, 906
fluoro: COc1ccnc(F)c1, COc1cc[nH+]c(F)c1, 918
trifluoromethyl: COc1ccnc(C(F)(F)F)c1, COc1cc[nH+]c(C(F)(F)F)c1, 919
methylsulfonyl: COc1ccnc(S(C)(=O)=O)c1, COc1cc[nH+]c(S(C)(=O)=O)c1, 927
chloro: COc1ccnc(Cl)c1, COc1cc[nH+]c(Cl)c1, 933
bromo: COc1ccnc(Br)c1, COc1cc[nH+]c(Br)c1, 936
carboxy: COc1ccnc(C(=O)O)c1, COc1cc[nH+]c(C(=O)O)c1, 940
hydroxy: COc1ccnc(O)c1, COc1cc[nH+]c(O)c1, 940
formyl: COc1ccnc(C=O)c1, COc1cc[nH+]c(C=O)c1, 941
carbamoyl: COc1ccnc(C(N)=O)c1, COc1cc[nH+]c(C(N)=O)c1, 946
mercapto: COc1ccnc(S)c1, COc1cc[nH+]c(S)c1, 947
acetyl: COc1ccnc(C(C)=O)c1, COc1cc[nH+]c(C(C)=O)c1, 956
methoxy: COc1ccnc(OC)c1, COc1cc[nH+]c(OC)c1, 960
ethynyl: C#Cc1cc(OC)ccn1, C#Cc1cc(OC)cc[nH+]1, 961
H: COc1ccncc1, COc1cc[nH+]cc1, 961
methylthio: COc1ccnc(SC)c1, COc1cc[nH+]c(SC)c1, 963
acetoxy: COc1ccnc(OC(C)=O)c1, COc1cc[nH+]c(OC(C)=O)c1, 967
vinyl: C=Cc1cc(OC)ccn1, C=Cc1cc(OC)cc[nH+]1, 969
methoxycarbonyl: COC(=O)c1cc(OC)ccn1, COC(=O)c1cc(OC)cc[nH+]1, 971
amino: COc1ccnc(N)c1, COc1cc[nH+]c(N)c1, 974
hydroxymethyl: COc1ccnc(CO)c1, COc1cc[nH+]c(CO)c1, 976
cyclopropyl: COc1ccnc(C2CC2)c1, COc1cc[nH+]c(C2CC2)c1, 978
acetamido: COc1ccnc(NC(C)=O)c1, COc1cc[nH+]c(NC(C)=O)c1, 978
ethyl: CCc1cc(OC)ccn1, CCc1cc(OC)cc[nH+]1, 979
isopropyl: COc1ccnc(C(C)C)c1, COc1cc[nH+]c(C(C)C)c1, 981
phenyl: COc1ccnc(-c2ccccc2)c1, COc1cc[nH+]c(-c2ccccc2)c1, 983
tert-butyl: COc1ccnc(C(C)(C)C)c1, COc1cc[nH+]c(C(C)(C)C)c1, 985
benzyl: COc1ccnc(Cc2ccccc2)c1, COc1cc[nH+]c(Cc2ccccc2)c1, 994
dimethylamino: COc1ccnc(N(C)C)c1, COc1cc[nH+]c(N(C)C)c1, 996
aminomethyl: COc1ccnc(CN)c1, COc1cc[nH+]c(CN)c1, 1002